A distorted molecule: computed positions (nm) and forces (kJ/mol/nm, ±9); atoms in the order of the SMILES, hydrogens last

# N#CC[C@H](CC(N)=O)C(=O)O

Energy above the relaxed shape: 42.9 kJ/mol

atom x y z Fx Fy Fz
N1 0.3383 -0.0307 0.0575 -1711 534 -1806
C2 0.2596 -0.0024 -0.0259 1947 -441 1959
C3 0.1573 0.0354 -0.1231 1623 916 -406
C4 0.0259 0.0569 -0.0542 -248 1031 -574
C5 -0.0185 -0.0662 0.0170 -2405 -995 52
C6 -0.1127 -0.0375 0.1332 2081 -2984 1145
N7 -0.1050 -0.1290 0.2377 -2510 2737 5
O8 -0.1870 0.0549 0.1362 -1742 2097 90
C9 -0.0713 0.1043 -0.1632 -2250 -250 3265
O10 -0.0441 0.1114 -0.2763 810 276 -2757
O11 -0.1976 0.1329 -0.1178 1109 -200 -121
H12 0.1917 0.1284 -0.1756 -361 -760 486
H13 0.1567 -0.0415 -0.1989 -407 -209 -217
H14 0.0339 0.1388 0.0188 127 -158 -181
H15 -0.0791 -0.1354 -0.0475 609 565 193
H16 0.0617 -0.1237 0.0545 1057 -495 284
H17 -0.0392 -0.1991 0.2401 1402 -1471 71
H18 -0.1676 -0.1124 0.3194 948 -314 -1174
H19 -0.2007 0.1171 -0.0204 -78 124 -313